# Bonds broken and formed, calculated (gas phase, 298.15 K, bond dissociation enthalpies in kJ/mol, ±2 kJ/mol)

N#CC(CS)B(O)O + hydrogen chloride, Cl → N#CC(Cl)B(O)O + methanethiol, CS
Broken: C-C in N#CC(CS)B(O)O 304.9, Cl-H in hydrogen chloride, Cl 431.1
Formed: C-Cl in N#CC(Cl)B(O)O 279.1, C-H in methanethiol, CS 396.7
ΔH = 736.0 - 675.8 = 60.2 kJ/mol